**Geometry (calculated, isolated molecules, Å, at the energy minimum)**

C=C(C)CC(=O)O[C@@H](C)CC1CCC1, C12H20O2

34
C=C(C)CC(=O)O[C@@H](C)CC1CCC1 C12H20O2
H 1.1495 1.2979 -1.9010
H -3.2739 0.0348 0.3812
C -0.0793 4.4498 -1.0917
H -0.5073 -4.4881 0.7544
C 1.5912 -3.8755 0.8518
O -0.7221 0.2696 -0.3754
H 1.8725 -1.6954 1.4279
H -0.9202 4.4462 -1.7886
C 0.9106 3.3859 -1.4570
C -0.0914 1.4424 -0.2003
C 0.3850 1.9823 -1.5307
H 2.4109 -3.7771 0.1422
H 2.8846 2.8706 -1.9916
C 0.2338 -3.9935 0.1248
H -2.4778 1.2654 1.3824
C -2.5611 0.1983 1.1891
H 0.3795 5.4357 -1.1110
H -1.9323 -2.0204 -0.3471
H 2.5663 4.6667 -1.6912
H 0.6388 -2.5856 2.3417
H 1.8454 -4.6384 1.5836
H -2.9402 -0.2853 2.0886
H -0.4776 4.2691 -0.0934
C -1.2653 -1.8627 0.5049
O 0.0770 1.9665 0.8707
H 0.2162 -4.4432 -0.8657
C 2.1878 3.6547 -1.7289
H -0.4550 1.9160 -2.2260
C -1.2128 -0.3825 0.8220
H -1.7129 -2.3720 1.3636
C 1.1365 -2.4951 1.3744
H 0.5401 -1.9891 -0.6511
C 0.0972 -2.4582 0.2290
H -0.4933 -0.1898 1.6183

Rotational constants (GHz): 1.199, 0.311, 0.270

C=C(C)CC(=O)O[C@@H](C)CCOC, C10H18O3

31
C=C(C)CC(=O)O[C@@H](C)CCOC C10H18O3
H -0.9234 -1.3861 -3.0662
H 0.7754 1.4764 -0.5210
H 1.9711 -2.2362 -0.0311
H -2.4915 1.6341 -1.8757
C -0.8099 -1.8052 -2.0686
H -1.4719 -1.2683 -1.3862
H -1.1522 0.2703 1.7380
H 2.5905 -1.0786 -1.9699
O -1.2461 1.7805 -0.2908
C 0.6136 -1.7196 -1.6068
O -0.9137 -2.0209 1.2950
C -1.4624 1.9189 -1.6754
H 1.2572 0.3061 3.6129
C 0.9098 -2.3219 -0.2548
H -0.0839 -0.8556 3.6570
C -0.1027 0.4540 1.9546
H 0.6125 -3.3696 -0.2351
C 0.1961 0.1656 3.4082
H 1.3187 2.0539 1.7921
C 0.2743 1.8613 1.5365
O 0.6730 -0.4316 1.1129
H -1.1484 -2.8423 -2.0825
H -0.3411 2.5597 2.1060
H -0.7884 1.2694 -2.2431
C 0.0853 2.1024 0.0543
H 0.2927 3.1514 -0.1892
C 1.5727 -1.1390 -2.3295
H -1.3052 2.9531 -1.9981
C 0.1123 -1.6119 0.8133
H 1.3583 -0.7139 -3.3008
H -0.3727 0.8436 4.0441

Rotational constants (GHz): 0.847, 0.679, 0.469